Distorted molecules: calculated positions (Å) and forces (eV/Å, ±0.009); atoms in the order of the SMILES, hydrogens last

# C[C@H](C#N)OO

Energy above the relaxed shape: 0.281 eV

atom x y z Fx Fy Fz
C1 -0.456 1.197 0.199 0.028 -0.299 0.319
C2 0.599 0.144 -0.074 0.795 -0.991 1.181
C3 0.341 -0.577 -1.337 0.070 -0.143 0.546
N4 0.129 -1.161 -2.312 -0.003 0.041 -0.009
O5 0.766 -0.877 1.094 0.026 2.571 -2.457
O6 -0.515 -1.464 1.146 -0.615 -0.979 0.282
H7 -1.435 0.735 0.282 -0.017 0.012 0.001
H8 -0.475 1.922 -0.612 0.065 -0.060 -0.027
H9 -0.216 1.705 1.129 -0.014 0.016 -0.010
H10 1.590 0.595 -0.138 -0.016 -0.119 0.112
H11 -0.312 -2.311 0.730 -0.319 -0.048 0.061

Bond to hydrogen, length, relaxed length, force on H away from its neighbour:
C1–H7 1.086 1.086 0.010
C1–H8 1.088 1.088 -0.021
C1–H9 1.087 1.087 -0.004
C2–H10 1.091 1.091 -0.070
O6–H11 0.965 0.965 -0.051

# CO[C@](O)(CCO)CC(=O)O

Energy above the relaxed shape: 6.632 eV

atom x y z Fx Fy Fz
C1 -0.168 -2.645 -0.273 -1.930 6.646 4.213
O2 0.132 -1.264 -0.770 0.755 -0.952 -2.628
C3 0.026 -0.070 -0.040 -0.276 -4.906 4.551
O4 -1.195 -0.140 0.631 -3.540 2.507 -2.602
C5 0.240 1.077 -0.883 3.989 -0.352 -3.717
C6 -0.609 1.068 -2.202 -1.439 -1.689 8.570
O7 -1.938 1.120 -1.777 2.489 0.119 5.305
C8 0.957 -0.239 1.277 3.775 0.152 -5.328
C9 0.849 0.757 2.237 1.646 8.208 -2.009
O10 1.211 2.000 1.822 -1.920 -5.524 3.123
O11 0.337 0.550 3.447 -1.988 -21.572 -9.875
H12 0.641 -2.809 0.346 1.604 -1.388 1.082
H13 -1.075 -2.450 0.402 1.031 -0.958 -1.003
H14 -0.340 -3.273 -1.023 -0.454 -2.168 -3.156
H15 -1.871 0.245 -0.087 1.668 -1.258 2.325
H16 1.409 0.997 -1.300 -2.810 0.047 1.066
H17 0.296 1.941 -0.285 -0.609 1.279 0.411
H18 -0.339 1.839 -2.655 2.034 6.547 -4.480
H19 -0.454 0.214 -2.634 1.202 -4.691 -2.857
H20 -2.453 1.151 -2.471 -4.265 0.204 -5.285
H21 2.059 -0.333 0.835 -1.779 1.318 0.780
H22 1.048 -1.143 1.693 -1.491 -3.963 1.429
H23 0.430 1.243 3.717 2.309 22.391 10.082

Bond to hydrogen, length, relaxed length, force on H away from its neighbour:
C1–H12 1.032 1.093 2.127
C1–H13 1.147 1.088 -1.568
C1–H14 0.993 1.086 3.833
O4–H15 1.059 0.967 -3.099
C5–H16 1.244 1.090 -3.002
C5–H17 1.052 1.088 1.251
C6–H18 0.934 1.091 8.164
C6–H19 0.970 1.088 5.597
O7–H20 0.865 0.958 6.789
C8–H21 1.191 1.088 -2.039
C8–H22 0.999 1.086 4.044
O11–H23 0.750 0.966 24.620

# CC(=O)OCN(C)[N+](=O)[O-]

Energy above the relaxed shape: 0.341 eV

atom x y z Fx Fy Fz
C1 1.510 1.625 1.812 0.006 -0.008 0.003
C2 0.758 0.396 1.409 0.008 -0.026 -0.008
O3 -0.051 -0.186 2.083 -0.021 0.000 0.005
O4 1.119 0.001 0.165 -0.062 -0.020 -0.028
C5 0.489 -1.186 -0.337 0.147 -0.054 0.108
N6 -0.684 -0.907 -1.105 0.385 0.219 -0.502
C7 -1.899 -0.453 -0.440 -0.035 0.006 -0.025
N8 -0.447 -0.313 -2.342 3.040 -0.421 -1.461
O9 0.764 -0.485 -2.886 -4.338 0.608 1.943
O10 -1.386 0.278 -2.844 0.866 -0.351 0.063
H11 1.105 2.005 2.743 0.009 0.002 0.003
H12 2.561 1.372 1.942 -0.007 0.002 -0.003
H13 1.446 2.374 1.028 0.000 0.008 -0.007
H14 0.191 -1.818 0.494 -0.009 0.019 -0.008
H15 1.225 -1.663 -0.967 -0.020 0.020 -0.040
H16 -1.941 -0.967 0.514 0.019 0.004 -0.026
H17 -2.761 -0.710 -1.046 -0.007 -0.006 -0.008
H18 -1.891 0.623 -0.270 0.021 -0.003 -0.009

Bond to hydrogen, length, relaxed length, force on H away from its neighbour:
C1–H11 1.084 1.084 0.000
C1–H12 1.089 1.089 -0.008
C1–H13 1.086 1.086 0.011
C5–H14 1.086 1.086 -0.015
C5–H15 1.080 1.080 0.001
C7–H16 1.084 1.084 -0.026
C7–H17 1.085 1.085 0.011
C7–H18 1.089 1.089 -0.004

# Cc1ccc([C@H]2C=C2c2ccco2)cc1

Energy above the relaxed shape: 5.804 eV

atom x y z Fx Fy Fz
C1 0.294 -4.341 -1.219 3.655 0.254 -2.757
C2 0.558 -3.112 -0.573 0.583 6.171 2.645
C3 0.712 -1.863 -1.406 -1.388 -7.498 -2.832
C4 0.809 -0.745 -0.787 0.936 7.516 -1.911
C5 0.877 -0.605 0.537 2.400 5.073 2.913
C6 1.120 0.955 1.148 1.063 -11.969 7.286
C7 1.795 1.999 0.566 16.349 2.023 -2.693
C8 0.637 1.995 0.566 -19.037 9.326 -3.524
C9 -0.684 2.776 0.352 3.824 1.114 -0.593
C10 -1.978 2.640 0.690 1.888 -7.262 2.903
C11 -2.705 3.515 0.023 -4.616 2.986 -2.313
C12 -1.847 4.301 -0.660 -1.277 3.312 -0.758
O13 -0.609 3.998 -0.427 2.299 -3.010 0.923
C14 1.043 -1.622 1.394 -2.552 -2.295 -1.089
C15 0.636 -2.880 0.915 0.842 -1.010 -4.618
H16 -0.112 -4.988 -0.589 -2.013 -3.176 2.239
H17 1.281 -4.727 -1.582 -0.447 -0.232 0.636
H18 -0.156 -4.221 -2.159 -1.498 0.135 -0.946
H19 0.592 -1.941 -2.571 0.425 0.072 2.412
H20 0.960 0.295 -1.374 -0.652 -2.423 0.986
H21 1.219 0.898 2.339 -0.573 -0.307 -2.163
H22 2.838 2.307 0.344 -1.380 0.016 0.148
H23 -2.250 1.620 1.185 0.058 2.339 -0.702
H24 -3.801 3.573 -0.078 0.855 0.033 0.339
H25 -1.954 5.291 -1.161 -0.295 -1.241 0.253
H26 0.936 -1.426 2.395 0.515 0.327 2.500
H27 0.490 -3.766 1.490 0.035 -0.276 0.715

Bond to hydrogen, length, relaxed length, force on H away from its neighbour:
C1–H16 0.990 1.089 4.325
C1–H17 1.120 1.091 -0.520
C1–H18 1.049 1.088 1.506
C3–H19 1.174 1.082 -2.442
C4–H20 1.204 1.082 -2.656
C6–H21 1.196 1.088 -2.186
C7–H22 1.110 1.073 -1.322
C10–H23 1.166 1.075 -2.358
C11–H24 1.102 1.074 -0.880
C12–H25 1.115 1.075 -1.188
C14–H26 1.026 1.084 2.449
C15–H27 1.066 1.083 0.610